## Conformers, computed (gas phase, atoms numbered as in the SMILES, hydrogens last, from a machine-learned potential, ±0.4 kJ/mol)

### CC(=O)c1c[nH]c2cc(C)ccc12

conformer: shape, energy above the lowest (kJ/mol)
- 1: C1-C2-C4-C5 0°, 0.00
- 2: C1-C2-C4-C5 -179°, 3.46

### CC(=O)c1c[nH]c2cc(C3CC3)ccc12

- 1: C1-C2-C4-C5 0°; C8-C9-C10-C11 145°, 0.00
- 2: C1-C2-C4-C5 -180°; C8-C9-C10-C11 145°, 3.61
- 3: C1-C2-C4-C5 1°; C8-C9-C10-C11 125°, 3.62
- 4: C1-C2-C4-C5 180°; C8-C9-C10-C11 36°, 4.52